# Conformers (calculated, isolated molecules, atoms numbered as in the SMILES, hydrogens last, ±0.4 kJ/mol)

## C=C[C@@H](F)[C@](C)(CNN)c1ncncc1S[C@@H](O)Cc1nnn[nH]1

| conformer | shape | relative energy (kJ/mol) |
| --- | --- | --- |
| 1 | C1-C2-C3-F4 -142°; C2-C3-C5-C6 -59°; C3-C5-C7-N8 179°; C5-C7-N8-N9 178°; C7-N8-N9-H35 -72° | 0.0 |
| 2 | C1-C2-C3-F4 126°; C2-C3-C5-C6 80°; C3-C5-C7-N8 -52°; C5-C7-N8-N9 -179°; C7-N8-N9-H35 81°; hydrogen bond N24-H···O18 2.22 Å | 24.4 |
| 3 | C1-C2-C3-F4 123°; C2-C3-C5-C6 165°; C3-C5-C7-N8 157°; C5-C7-N8-N9 161°; C7-N8-N9-H35 35°; hydrogen bond O18-H···N21 1.98 Å | 24.6 |
| 4 | C1-C2-C3-F4 -141°; C2-C3-C5-C6 -61°; C3-C5-C7-N8 -168°; C5-C7-N8-N9 -175°; C7-N8-N9-H35 -85°; hydrogen bond O18-H···N21 2.04 Å | 34.3 |
| 5 | C1-C2-C3-F4 -2°; C2-C3-C5-C6 -48°; C3-C5-C7-N8 -82°; C5-C7-N8-N9 80°; C7-N8-N9-H35 -93°; hydrogen bond N24-H···O18 2.22 Å | 36.4 |

## C#CCc1c[nH]c(=O)nc1N

| conformer | shape | relative energy (kJ/mol) |
| --- | --- | --- |
| 1 | C2-C3-C4-C5 119°; N9-C10-N11-H17 -11° | 0.0 |
| 2 | C2-C3-C4-C5 1°; N9-C10-N11-H17 11° | 2.5 |

## NCCC(=O)NCOc1ccccc1

| conformer | shape | relative energy (kJ/mol) |
| --- | --- | --- |
| 1 | H15-N1-C2-C3 66°; N1-C2-C3-C4 69°; C2-C3-C4-O5 144°; C3-C4-N6-C7 -176°; C4-N6-C7-O8 120°; hydrogen bond N6-H···N1 2.01 Å | 0.0 |
| 2 | H15-N1-C2-C3 -66°; N1-C2-C3-C4 -68°; C2-C3-C4-O5 -147°; C3-C4-N6-C7 174°; C4-N6-C7-O8 -120°; hydrogen bond N6-H···N1 2.01 Å | 0.1 |
| 3 | H15-N1-C2-C3 -74°; N1-C2-C3-C4 65°; C2-C3-C4-O5 6°; C3-C4-N6-C7 177°; C4-N6-C7-O8 -121° | 6.6 |
| 4 | H15-N1-C2-C3 -57°; N1-C2-C3-C4 -64°; C2-C3-C4-O5 -54°; C3-C4-N6-C7 -175°; C4-N6-C7-O8 118° | 6.8 |
| 5 | H15-N1-C2-C3 -67°; N1-C2-C3-C4 -69°; C2-C3-C4-O5 -148°; C3-C4-N6-C7 173°; C4-N6-C7-O8 -92°; hydrogen bond N6-H···N1 2.02 Å | 8.3 |

## O=C(/C=C(/O)CF)CBr

| conformer | shape | relative energy (kJ/mol) |
| --- | --- | --- |
| 1 | O1-C2-C3-C4 0°; C3-C4-O5-H11 180°; C3-C4-C6-F7 -180°; O1-C2-C8-Br9 117° | 0.0 |
| 2 | O1-C2-C3-C4 1°; C3-C4-O5-H11 -179°; C3-C4-C6-F7 179°; O1-C2-C8-Br9 2° | 5.5 |